Reaction enthalpies from bond strengths (calculated, gas phase, 298.15 K, bond dissociation enthalpies in kJ/mol, machine-learned potential, ±2 kJ/mol)

C=CCCSSCc1ccco1 + chloromethane, CCl → CCCSSCc1ccco1 + vinyl chloride, C=CCl; broken C-C in C=CCCSSCc1ccco1 417.8, C-Cl in chloromethane, CCl 349.7; formed C-C in CCCSSCc1ccco1 372.5, C-Cl in vinyl chloride, C=CCl 396.0; ΔH 767.5 - 768.5 = -1.0 kJ/mol

2-allylpyridine, C=CCc1ccccn1 + hydrogen bromide, Br → C=CCBr + pyridine, c1ccncc1; broken C-C in 2-allylpyridine, C=CCc1ccccn1 353.4, Br-H in hydrogen bromide, Br 364.7; formed C-Br in C=CCBr 234.9, C-H in pyridine, c1ccncc1 448.8; ΔH 718.1 - 683.7 = 34.4 kJ/mol

COC(=O)c1ncco1 + methane, C → ethane, CC + O=C(O)c1ncco1; broken C-O in COC(=O)c1ncco1 373.9, C-H in methane, C 438.0; formed C-C in ethane, CC 376.5, O-H in O=C(O)c1ncco1 468.4; ΔH 811.9 - 844.9 = -33.0 kJ/mol